Heats of reaction (calculated, gas phase, 298.15 K, from a machine-learned potential, ±0.6 kcal/mol)

reaction                                                                           type                                             reaction enthalpy (kcal/mol)  Gibbs energy of reaction (kcal/mol)
C#Cc1cocc1[N+](=O)[O-] + O[N+](=O)[O-] = C#Cc1c([N+](=O)[O-])coc1[N+](=O)[O-] + O  nitration of the aromatic ring with nitric acid  -19.7                         -18.4
C=Cc1cocc1C + ClCl = C=Cc1c(C)coc1Cl + Cl                                          chlorination of the aromatic ring                -27.5                         -27.1
C=Cc1cocc1C#N + Cl = N#Cc1cocc1CCCl                                                addition of hydrogen chloride to the C=C bond    -12.9                         -2.4
C=Cc1cocc1C(=O)O + CO = C=Cc1cocc1C(=O)OC + O                                      esterification with methanol                     -5.0                          -3.7